Reaction thermochemistry, calculated (gas phase, 298.15 K, ±0.8 kcal/mol)

reaction,type,reaction enthalpy (kcal/mol)
COCC(=O)C=CC(O)c1ccc(C)cc1 + O (water) = COCC(=O)CC(O)C(O)c1ccc(C)cc1,addition of water to the C=C bond,-13.2
COCC(=O)C=CC(O)c1ccc(C)cc1 + [H][H] (hydrogen) = COCC(=O)CCC(O)c1ccc(C)cc1,hydrogenation of the C=C bond,-30.5
CS(=O)(=O)c1ccc(C2CC2)cn1 + O[N+](=O)[O-] (nitric acid) = CS(=O)(=O)c1ncc(C2CC2)cc1[N+](=O)[O-] + O (water),nitration of the aromatic ring with nitric acid,-18.8
CS(=O)(=O)c1ccc(C2CC2)cn1 + ClCl (chlorine) = CS(=O)(=O)c1ccc(C2(Cl)CC2)cn1 + Cl (hydrogen chloride),chlorination of a saturated carbon,-27.0
Cc1cc2ccc(C(=O)O)cc2o1 + O[N+](=O)[O-] (nitric acid) = Cc1cc2ccc(C(=O)O)c([N+](=O)[O-])c2o1 + O (water),nitration of the aromatic ring with nitric acid,-19.3
Cc1cc2ccc(C(=O)O)cc2o1 + O[N+](=O)[O-] (nitric acid) = Cc1oc2cc(C(=O)O)ccc2c1[N+](=O)[O-] + O (water),nitration of the aromatic ring with nitric acid,-27.4
COC(=O)c1ccc(C#N)cn1 + ClCl (chlorine) = COC(=O)c1ccc(C#N)c(Cl)n1 + Cl (hydrogen chloride),chlorination of the aromatic ring,-28.4
COC(=O)c1ccc(C#N)cn1 + ClCl (chlorine) = N#Cc1ccc(C(=O)OCCl)nc1 + Cl (hydrogen chloride),chlorination of a saturated carbon,-27.5
CC(CC1CC1)C(=O)O + [H][H] (hydrogen) = CCCCC(C)C(=O)O,opening of the three-membered ring with hydrogen,-35.9
CC(CC1CC1)C(=O)O + [H][H] (hydrogen) = CC(C)CC(C)C(=O)O,opening of the three-membered ring with hydrogen,-37.2
O=CC1CCC(F)C1 + ClCl (chlorine) = O=CC1CC(F)CC1Cl + Cl (hydrogen chloride),chlorination of a saturated carbon,-29.1
O=CC1CCC(F)C1 + CN (methylamine) = CN=CC1CCC(F)C1 + O (water),imine formation with methylamine,-4.7
COc1ccc(C(C)=C=O)cc1 + ClCl (chlorine) = CC(=C=O)c1ccc(OCCl)cc1 + Cl (hydrogen chloride),chlorination of a saturated carbon,-30.3
COc1ccc(C(C)=C=O)cc1 + O[N+](=O)[O-] (nitric acid) = COc1ccc(C(C)=C=O)c([N+](=O)[O-])c1 + O (water),nitration of the aromatic ring with nitric acid,-25.3
CC(CC(F)(F)F)c1cccc(B(O)O)c1 + O[N+](=O)[O-] (nitric acid) = CC(CC(F)(F)F)c1cc(B(O)O)cc([N+](=O)[O-])c1 + O (water),nitration of the aromatic ring with nitric acid,-31.2
CC(CC(F)(F)F)c1cccc(B(O)O)c1 + ClCl (chlorine) = CC(CC(F)(F)F)c1cc(Cl)cc(B(O)O)c1 + Cl (hydrogen chloride),chlorination of the aromatic ring,-28.1
CC(CCl)CCc1ccccc1 + ClCl (chlorine) = ClCC(CCl)CCc1ccccc1 + Cl (hydrogen chloride),chlorination of a saturated carbon,-27.7
CC(CCl)CCc1ccccc1 + O (water) = CC(CO)CCc1ccccc1 + Cl (hydrogen chloride),exchange of chlorine for hydroxyl,7.1
C#Cc1cc(Cc2ccccc2)ccc1CC + ClCl (chlorine) = C#Cc1cc(C(Cl)c2ccccc2)ccc1CC + Cl (hydrogen chloride),chlorination of a saturated carbon,-27.9
C#Cc1cc(Cc2ccccc2)ccc1CC + [H][H] (hydrogen) = C=Cc1cc(Cc2ccccc2)ccc1CC,hydrogenation of the C#C bond to C=C,-38.8
C=CC1CCCC2CCCC12 + ClCl (chlorine) = C=CC1CCCC2CC(Cl)CC12 + Cl (hydrogen chloride),chlorination of a saturated carbon,-31.4
C=CC1CCCC2CCCC12 + O (water) = OCCC1CCCC2CCCC12,addition of water to the C=C bond,-7.2
CC(C)(C)c1ccc(Br)nn1 + C (methane) = CC (ethane) + CC(C)c1ccc(Br)nn1,exchange of groups with methane,4.4
CC(C)(C)c1ccc(Br)nn1 + O[N+](=O)[O-] (nitric acid) = CC(C)(C)c1cc([N+](=O)[O-])c(Br)nn1 + O (water),nitration of the aromatic ring with nitric acid,-20.2